Calculated positions (Å), molecules relaxed and distorted. Atoms in the order of the SMILES, hydrogens last

CC(=O)[C@@H](O)/C=C\C1CC1:

Relaxed:
Positions:
C1 -1.792 0.848 1.230
C2 -0.548 1.172 2.001
O3 -0.565 1.561 3.149
C4 0.797 1.026 1.288
O5 1.817 1.554 2.095
C6 1.063 -0.423 0.984
C7 0.840 -1.042 -0.179
C8 0.284 -0.448 -1.406
C9 0.666 -1.051 -2.734
C10 -0.717 -1.257 -2.202
H11 -1.687 -0.101 0.709
H12 -1.946 1.620 0.475
H13 -2.645 0.827 1.901
H14 0.732 1.601 0.359
H15 1.387 1.797 2.927
H16 1.475 -0.979 1.816
H17 1.079 -2.099 -0.244
H18 0.122 0.620 -1.401
H19 0.796 -0.378 -3.567
H20 1.347 -1.889 -2.712
H21 -0.970 -2.235 -1.820
H22 -1.529 -0.724 -2.671

0.350 eV higher:
Positions:
C1 -1.798 0.830 1.251
C2 -0.557 1.188 1.980
O3 -0.568 1.558 3.141
C4 0.790 1.030 1.305
O5 1.776 1.586 2.083
C6 1.071 -0.397 0.975
C7 0.819 -1.021 -0.177
C8 0.250 -0.428 -1.416
C9 0.610 -1.039 -2.739
C10 -0.684 -1.272 -2.217
H11 -1.726 -0.085 0.723
H12 -1.995 1.599 0.490
H13 -2.622 0.790 1.886
H14 0.712 1.597 0.364
H15 1.424 1.794 2.937
H16 1.473 -0.977 1.838
H17 1.116 -2.073 -0.245
H18 0.096 0.623 -1.395
H19 0.810 -0.401 -3.566
H20 1.338 -1.891 -2.724
H21 -0.954 -2.208 -1.815
H22 -1.512 -0.713 -2.664

O=C1C[C@@H](CO)C(=O)O1:

Relaxed:
Positions:
O1 -0.343 2.920 1.533
C2 -0.333 1.830 1.064
C3 0.415 1.308 -0.139
C4 -0.224 -0.043 -0.419
C5 0.740 -1.172 -0.767
O6 0.065 -2.365 -1.078
C7 -0.962 -0.343 0.866
O8 -1.408 -1.388 1.232
O9 -1.059 0.792 1.634
H10 1.463 1.205 0.148
H11 0.357 2.025 -0.952
H12 -0.974 0.025 -1.209
H13 1.312 -0.895 -1.651
H14 1.445 -1.311 0.060
H15 -0.493 -2.585 -0.324

0.363 eV higher:
Positions:
O1 -0.342 2.887 1.549
C2 -0.355 1.840 1.076
C3 0.398 1.321 -0.133
C4 -0.224 -0.065 -0.448
C5 0.749 -1.192 -0.763
O6 0.078 -2.347 -1.096
C7 -0.968 -0.366 0.869
O8 -1.413 -1.357 1.193
O9 -1.081 0.809 1.660
H10 1.444 1.246 0.151
H11 0.372 2.025 -0.949
H12 -1.005 0.011 -1.207
H13 1.301 -0.898 -1.675
H14 1.456 -1.315 0.063
H15 -0.492 -2.563 -0.317

C=C[C@@H]1C[C@@H]1c1ccc(C#N)cc1:

Relaxed:
Positions:
C1 -2.038 0.157 2.818
C2 -1.676 0.364 1.551
C3 -1.189 1.655 1.035
C4 -1.492 2.043 -0.392
C5 -0.089 1.685 -0.013
C6 0.544 0.422 -0.478
C7 1.407 -0.273 0.375
C8 2.022 -1.445 -0.034
C9 1.777 -1.942 -1.317
C10 2.403 -3.159 -1.745
N11 2.908 -4.143 -2.087
C12 0.919 -1.259 -2.179
C13 0.310 -0.085 -1.755
H14 -2.393 -0.808 3.148
H15 -1.989 0.950 3.554
H16 -1.734 -0.452 0.840
H17 -1.165 2.457 1.760
H18 -2.049 1.321 -0.973
H19 -1.722 3.075 -0.603
H20 0.599 2.515 0.091
H21 1.582 0.107 1.373
H22 2.683 -1.982 0.630
H23 0.736 -1.647 -3.171
H24 -0.351 0.446 -2.425

0.303 eV higher:
Positions:
C1 -2.021 0.151 2.802
C2 -1.684 0.361 1.572
C3 -1.208 1.673 1.013
C4 -1.479 2.030 -0.384
C5 -0.061 1.676 -0.035
C6 0.566 0.368 -0.501
C7 1.386 -0.300 0.342
C8 2.017 -1.469 -0.039
C9 1.748 -1.947 -1.331
C10 2.388 -3.164 -1.739
N11 2.916 -4.142 -2.061
C12 0.916 -1.250 -2.184
C13 0.316 -0.070 -1.763
H14 -2.397 -0.812 3.123
H15 -1.980 0.945 3.532
H16 -1.761 -0.452 0.840
H17 -1.141 2.463 1.743
H18 -2.044 1.355 -0.964
H19 -1.731 3.059 -0.613
H20 0.620 2.530 0.082
H21 1.610 0.103 1.345
H22 2.715 -1.972 0.647
H23 0.728 -1.640 -3.164
H24 -0.380 0.440 -2.393

CC(=O)C=C=CO:

3.475 eV higher:
Positions:
C1 0.556 -0.710 1.582
C2 -0.400 -1.004 0.683
O3 -1.056 -2.389 1.058
C4 -1.038 -0.585 -0.430
C5 -0.528 0.558 -0.829
C6 -0.003 1.696 -1.211
O7 1.046 1.846 -2.074
H8 0.249 0.266 1.956
H9 1.436 -0.551 0.960
H10 0.799 -1.367 2.409
H11 -1.855 -1.061 -0.961
H12 -0.379 2.644 -0.857
H13 1.325 0.977 -2.376

Relaxed:
Positions:
C1 0.556 -0.710 1.582
C2 -0.552 -1.323 0.770
O3 -1.056 -2.389 1.058
C4 -1.038 -0.585 -0.430
C5 -0.528 0.558 -0.829
C6 -0.003 1.696 -1.211
O7 1.046 1.846 -2.074
H8 0.249 0.266 1.956
H9 1.436 -0.551 0.960
H10 0.799 -1.367 2.409
H11 -1.855 -1.061 -0.961
H12 -0.379 2.644 -0.857
H13 1.325 0.977 -2.376

CC(=O)ON[C@@H](Br)C(=O)O:

Relaxed:
Positions:
C1 0.284 3.059 -0.621
C2 0.559 1.603 -0.810
O3 0.799 1.037 -1.841
O4 0.522 0.963 0.392
N5 0.746 -0.436 0.279
C6 -0.412 -1.110 0.730
Br7 -2.083 -0.663 -0.258
C8 -0.208 -2.592 0.516
O9 0.452 -3.050 -0.374
O10 -0.859 -3.313 1.435
H11 -0.722 3.188 -0.225
H12 0.377 3.563 -1.576
H13 0.986 3.478 0.096
H14 0.926 -0.623 -0.710
H15 -0.643 -0.860 1.758
H16 -0.724 -4.242 1.208

0.164 eV higher:
Positions:
C1 0.277 3.019 -0.631
C2 0.555 1.585 -0.795
O3 0.794 1.006 -1.833
O4 0.531 0.963 0.410
N5 0.730 -0.434 0.297
C6 -0.447 -1.112 0.733
Br7 -2.104 -0.660 -0.273
C8 -0.170 -2.599 0.511
O9 0.451 -3.055 -0.374
O10 -0.855 -3.311 1.477
H11 -0.695 3.169 -0.218
H12 0.371 3.577 -1.543
H13 0.989 3.502 0.063
H14 0.899 -0.615 -0.712
H15 -0.632 -0.846 1.771
H16 -0.720 -4.250 1.235

OC=C=CCc1ccc(F)cc1:

2.628 eV higher:
Positions:
O1 -1.314 2.327 4.191
C2 -0.687 1.680 3.272
C3 -0.615 0.865 2.437
C4 -0.813 -0.097 1.570
C5 -1.281 0.117 0.152
C6 -0.233 -0.322 -0.842
C7 -0.423 -1.438 -1.652
C8 0.557 -1.851 -2.552
C9 1.728 -1.124 -2.625
F10 2.681 -1.511 -3.490
C11 1.955 -0.009 -1.837
C12 0.967 0.382 -0.944
H13 -2.136 1.842 4.082
H14 0.551 2.331 3.379
H15 -0.600 -1.124 1.854
H16 -1.516 1.171 0.011
H17 -2.196 -0.453 -0.017
H18 -1.349 -1.996 -1.585
H19 0.419 -2.715 -3.185
H20 2.887 0.530 -1.928
H21 1.132 1.245 -0.312

Relaxed:
Positions:
O1 -1.314 2.327 4.191
C2 -0.401 1.830 3.297
C3 -0.615 0.865 2.437
C4 -0.813 -0.097 1.570
C5 -1.281 0.117 0.152
C6 -0.233 -0.322 -0.842
C7 -0.423 -1.438 -1.652
C8 0.557 -1.851 -2.552
C9 1.728 -1.124 -2.625
F10 2.681 -1.511 -3.490
C11 1.955 -0.009 -1.837
C12 0.967 0.382 -0.944
H13 -2.136 1.842 4.082
H14 0.551 2.331 3.379
H15 -0.600 -1.124 1.854
H16 -1.516 1.171 0.011
H17 -2.196 -0.453 -0.017
H18 -1.349 -1.996 -1.585
H19 0.419 -2.715 -3.185
H20 2.887 0.530 -1.928
H21 1.132 1.245 -0.312